Tautomeric equilibria (computed, isolated molecules, 298.15 K, ±0.3 kcal/mol)

tautomer A,tautomer B,ΔH (A to B) (kcal/mol),ΔG (A to B) (kcal/mol),B at equilibrium (%)
O=C=CCc1ccc(Cl)cc1,OC#CCc1ccc(Cl)cc1,30.7,29.4,<1
O=C=CCc1ccc(F)cc1,OC#CCc1ccc(F)cc1,30.7,29.4,<1
C#CC(=N)COc1ccccc1,C#CC(N)=COc1ccccc1,-1.6,-2.0,97
C#CC(=N)Cc1ccccc1,C#CC(N)=Cc1ccccc1,-1.5,-1.3,90
C#CCC(=N)CC,C#CCC(N)=CC,1.7,1.0,15
C#CCC(=N)CC,C#CC=C(N)CC,-4.7,-4.7,>99
C#CCC(=N)CCC,C#CCC(N)=CCC,2.1,1.8,4
C#CCC(=N)CCC,C#CC=C(N)CCC,-4.8,-4.9,>99
C#CCC(=N)O,C#CCC(N)=O,-11.8,-12.3,>99
C#CCC(=N)O,C#CC=C(N)O,3.8,3.8,<1
C#CCC(=N)S,C#CC=C(N)S,-1.0,-0.8,81
C#CCC(=N)S,C#CCC(N)=S,-9.5,-9.2,>99